Computed positions (Å) and forces (eV/Å, ±0.009), distorted molecules. Atoms in the order of the SMILES, hydrogens last

# CO/C(CC=O)=N/CC(F)F

Energy above the relaxed shape: 0.27 eV

{"atoms": ["C", "O", "C", "C", "C", "O", "N", "C", "C", "F", "F", "H", "H", "H", "H", "H", "H", "H", "H", "H"],
 "positions": [[0.06, -0.11, 2.86], [0.09, 0.9, 1.85], [0.0, 0.45, 0.59], [-0.03, 1.6, -0.37], [-1.42, 1.95, -0.84], [-2.4, 1.31, -0.59], [-0.06, -0.79, 0.34], [-0.19, -1.23, -1.03], [1.14, -1.75, -1.52], [2.02, -0.72, -1.65], [1.0, -2.26, -2.65], [0.11, 0.43, 3.8], [0.9, -0.78, 2.76], [-0.86, -0.68, 2.8], [0.59, 1.4, -1.25], [0.4, 2.48, 0.12], [-1.47, 2.86, -1.47], [-0.53, -0.47, -1.73], [-0.9, -2.05, -1.07], [1.59, -2.49, -0.86]],
 "forces": [[0.01, 0.03, 0.02], [0.01, 0.01, 0.04], [-0.02, -0.05, -0.01], [0.01, 0.01, 0.03], [0.02, 0.0, -0.01], [-0.03, -0.01, 0.0], [-0.11, 0.08, 0.01], [0.04, 0.17, 0.42], [0.25, 1.41, 4.03], [0.36, 0.53, 0.24], [-0.61, -2.28, -5.11], [0.0, -0.01, -0.02], [0.0, 0.0, -0.01], [-0.01, -0.01, -0.01], [0.0, 0.0, -0.01], [0.0, 0.0, -0.01], [0.0, 0.01, 0.0], [0.0, 0.02, -0.03], [0.0, -0.02, 0.01], [0.07, 0.13, 0.41]]}

# O=C(O)/C=C/C=C\c1ccco1

Energy above the relaxed shape: 0.25 eV

{"atoms": ["O", "C", "O", "C", "C", "C", "C", "C", "C", "C", "C", "O", "H", "H", "H", "H", "H", "H", "H", "H"],
 "positions": [[-1.85, 3.06, 0.49], [-2.63, 2.4, -0.18], [-3.84, 2.85, -0.56], [-2.38, 1.01, -0.65], [-1.21, 0.39, -0.37], [-0.96, -0.96, -0.81], [0.17, -1.68, -0.59], [1.41, -1.32, 0.05], [2.55, -2.02, 0.31], [3.42, -1.2, 1.06], [2.76, 0.04, 1.23], [1.51, -0.08, 0.69], [-3.92, 3.74, -0.21], [-3.16, 0.51, -1.21], [-0.48, 0.91, 0.18], [-1.75, -1.46, -1.38], [0.22, -2.68, -1.03], [2.73, -3.05, -0.05], [4.44, -1.39, 1.36], [3.02, 0.94, 1.71]],
 "forces": [[-0.93, -0.63, -0.84], [1.06, 0.06, 0.78], [0.07, -0.56, -0.28], [-0.06, 0.51, 0.18], [-0.86, -0.34, -0.55], [0.02, -0.6, -0.16], [0.25, 0.0, -0.4], [-0.13, 1.12, 1.3], [-0.13, -1.49, -0.88], [0.1, 2.5, 0.52], [-0.12, -3.81, -1.05], [0.1, 0.16, -0.55], [-0.01, 0.55, 0.24], [-0.06, 0.04, -0.04], [0.67, 0.5, 0.52], [0.38, 0.31, 0.33], [-0.11, 0.12, 0.15], [-0.04, 0.96, 0.41], [-0.26, -0.16, -0.03], [0.06, 0.77, 0.36]]}

# CO[C@@H](CC=O)CC(F)F

Energy above the relaxed shape: 0.48 eV

{"atoms": ["C", "O", "C", "C", "C", "O", "C", "C", "F", "F", "H", "H", "H", "H", "H", "H", "H", "H", "H", "H"],
 "positions": [[1.29, -1.73, -0.93], [0.55, -0.5, -0.95], [0.15, -0.05, 0.28], [0.38, 1.46, 0.27], [1.82, 1.89, 0.2], [2.74, 1.19, 0.41], [-1.15, -0.54, 0.76], [-2.28, -0.13, -0.24], [-2.56, 1.18, -0.09], [-3.39, -0.8, 0.11], [0.7, -2.57, -0.41], [1.43, -2.05, -1.95], [2.24, -1.58, -0.43], [0.95, -0.41, 1.04], [-0.21, 1.86, -0.59], [-0.12, 1.95, 1.14], [1.93, 2.98, 0.06], [-1.17, -1.65, 0.76], [-1.43, -0.21, 1.77], [-2.05, -0.29, -1.24]],
 "forces": [[-1.46, -0.7, 0.57], [0.19, -1.22, -1.7], [3.76, 0.67, 3.0], [-1.93, 0.12, -0.41], [-1.91, 1.33, 0.26], [1.68, -1.29, 0.13], [-2.34, -0.64, -0.93], [0.96, -0.08, 2.84], [-0.16, 0.79, 0.04], [-0.75, -0.47, -0.12], [0.74, 1.12, -0.47], [0.11, 0.2, -0.09], [0.18, 0.01, 0.1], [-1.1, 0.26, -0.78], [0.6, 0.11, 0.27], [0.54, -0.24, -0.33], [0.18, 0.0, -0.22], [0.14, 0.51, 0.03], [0.21, 0.04, -0.57], [0.35, -0.52, -1.63]]}

# C=CC/C=C(/CCO)C1CC1

Energy above the relaxed shape: 1.05 eV

{"atoms": ["C", "C", "C", "C", "C", "C", "C", "O", "C", "C", "C", "H", "H", "H", "H", "H", "H", "H", "H", "H", "H", "H", "H", "H", "H", "H", "H"],
 "positions": [[-2.46, -0.12, -2.26], [-1.45, -0.95, -2.5], [-0.05, -0.84, -1.98], [0.18, 0.38, -1.14], [0.51, 0.41, 0.16], [0.57, 1.72, 0.9], [-0.6, 1.86, 1.86], [-1.85, 1.84, 1.19], [0.7, -0.82, 0.98], [1.73, -1.85, 0.61], [1.95, -0.98, 1.81], [-2.33, 0.77, -1.64], [-3.73, -0.34, -2.81], [-1.64, -1.81, -3.14], [0.63, -0.83, -2.83], [0.19, -1.74, -1.41], [0.04, 1.33, -1.64], [0.55, 2.55, 0.19], [1.5, 1.79, 1.48], [-0.56, 1.06, 2.61], [-0.55, 2.81, 2.38], [-1.83, 1.09, 0.59], [-0.2, -1.21, 1.44], [2.33, -1.65, -0.26], [1.49, -2.89, 0.78], [2.7, -0.2, 1.72], [1.86, -1.41, 2.79]],
 "forces": [[-3.72, -0.75, -1.66], [-0.36, -0.17, -0.24], [0.01, 0.08, 0.04], [0.01, -0.02, 0.02], [-0.01, 0.03, -0.01], [-0.01, -0.01, 0.01], [0.01, 0.05, 0.0], [0.0, 0.0, -0.01], [0.02, 0.0, 0.0], [0.01, -0.03, -0.02], [-0.01, 0.02, -0.01], [-0.29, 0.05, -0.07], [4.35, 0.77, 1.87], [0.03, 0.03, 0.03], [-0.01, 0.0, -0.01], [-0.02, -0.02, 0.01], [0.0, 0.01, 0.0], [0.0, -0.01, 0.0], [0.0, 0.0, -0.01], [0.0, -0.02, 0.02], [0.0, -0.02, -0.02], [0.0, -0.01, 0.01], [-0.01, 0.0, 0.0], [-0.01, 0.0, 0.02], [0.0, 0.01, 0.0], [0.0, 0.01, 0.0], [0.0, -0.01, 0.01]]}

# CC(=O)[C@@H](O)C(=O)C[C@H]1CO1

Energy above the relaxed shape: 7.15 eV

{"atoms": ["C", "C", "O", "C", "O", "C", "O", "C", "C", "C", "O", "H", "H", "H", "H", "H", "H", "H", "H", "H", "H"],
 "positions": [[1.77, -1.75, 0.53], [0.28, -1.42, 1.21], [0.43, -1.25, 2.28], [-0.85, -1.81, 0.32], [-1.87, -1.38, 1.19], [-0.58, -0.58, -0.73], [-0.42, -0.9, -1.92], [-1.16, 0.73, -0.7], [-0.08, 1.74, -1.19], [0.25, 2.85, -0.53], [1.07, 1.66, -0.41], [2.45, -1.79, 1.42], [1.95, -0.54, 0.12], [1.75, -2.14, -0.27], [-0.67, -2.75, -0.08], [-1.69, -1.35, 1.96], [-1.38, 0.95, 0.42], [-2.1, 0.79, -1.24], [0.14, 1.5, -2.31], [0.73, 3.71, -0.94], [-0.18, 3.06, 0.51]],
 "forces": [[-1.28, 11.25, 9.91], [6.48, -6.04, -11.63], [-1.62, 3.19, 12.24], [0.81, 7.26, 3.38], [-6.64, -1.57, -17.26], [-2.83, -4.23, -4.87], [1.5, -0.93, 1.44], [0.15, 3.56, 4.34], [-2.43, -6.46, -4.62], [0.94, 4.25, 5.26], [0.94, 0.41, 0.19], [-0.48, -0.85, -1.52], [-0.08, -2.94, 1.11], [0.53, -6.43, -10.29], [-0.66, -1.74, -0.8], [4.53, 0.13, 15.41], [0.05, 0.31, -1.64], [0.14, -0.26, -0.06], [-0.45, 1.06, 1.86], [0.3, 0.24, -0.58], [0.09, -0.19, -1.88]]}

# Nc1ccc(C[C@@H](CO)CCO)cc1

Energy above the relaxed shape: 0.58 eV

{"atoms": ["N", "C", "C", "C", "C", "C", "C", "C", "O", "C", "C", "O", "C", "C", "H", "H", "H", "H", "H", "H", "H", "H", "H", "H", "H", "H", "H", "H", "H", "H", "H"],
 "positions": [[3.3, 3.87, -0.38], [2.51, 2.77, -0.05], [1.55, 2.86, 0.96], [0.72, 1.78, 1.24], [0.82, 0.58, 0.54], [-0.11, -0.56, 0.82], [-1.43, -0.47, 0.04], [-1.19, -0.55, -1.47], [-0.41, -1.66, -1.88], [-2.48, -1.46, 0.57], [-2.22, -3.0, 0.67], [-2.16, -3.46, -0.73], [1.78, 0.5, -0.47], [2.61, 1.57, -0.76], [4.18, 3.62, -0.81], [3.45, 4.51, 0.39], [1.45, 3.78, 1.53], [-0.02, 1.87, 2.04], [0.38, -1.5, 0.58], [-0.35, -0.58, 1.89], [-1.85, 0.52, 0.22], [-0.64, 0.34, -1.78], [-2.15, -0.54, -1.99], [-0.93, -2.44, -1.68], [-3.41, -1.35, 0.0], [-2.71, -1.18, 1.6], [-2.87, -3.46, 1.2], [-1.15, -3.09, 1.05], [-1.98, -4.4, -0.7], [1.87, -0.42, -1.04], [3.35, 1.48, -1.55]],
 "forces": [[0.02, 0.0, -0.02], [0.0, 0.0, 0.01], [-0.01, -0.01, 0.01], [0.01, 0.02, -0.01], [0.0, -0.01, 0.02], [-0.02, 0.01, 0.03], [0.17, -0.39, 0.01], [0.01, -0.03, -0.04], [0.0, 0.05, -0.01], [-0.64, -0.97, 0.67], [6.86, 4.72, -5.05], [-0.55, -0.28, 1.23], [0.02, 0.02, -0.03], [0.02, 0.01, 0.0], [-0.02, 0.01, 0.02], [0.0, -0.01, 0.0], [0.0, 0.0, -0.01], [0.0, 0.01, 0.01], [0.0, -0.01, -0.01], [0.0, 0.0, -0.02], [-0.06, -0.05, 0.03], [0.0, 0.02, 0.0], [0.0, -0.01, 0.01], [-0.01, -0.01, 0.05], [-0.03, 0.09, -0.01], [-0.08, 0.22, 0.01], [-4.19, -3.0, 3.18], [-1.47, -0.26, 0.09], [0.0, -0.08, -0.17], [-0.01, -0.01, 0.0], [-0.01, -0.01, 0.01]]}